Bond lengths and angles, computed (gas phase, atoms numbered as in the SMILES, hydrogens last)

NC[C@@H]1O[C@H]1C(F)(F)F

bond,length (Å)
N1-C2,1.454
C2-C3,1.502
C3-O4,1.435
O4-C5,1.420
C5-C6,1.500
C6-F7,1.332
C6-F8,1.335
C6-F9,1.339
C5-C3,1.458
N1-H10,1.009
N1-H11,1.011
C2-H12,1.091
C2-H13,1.096
C3-H14,1.084
C5-H15,1.082

angle,value (degrees)
N1-C2-C3,110.6
C2-C3-O4,115.8
C2-C3-C5,121.4
O4-C3-C5,58.8
C3-O4-C5,61.4
O4-C5-C6,115.0
O4-C5-C3,59.8
C6-C5-C3,120.4
C5-C6-F7,112.7
C5-C6-F8,111.2
C5-C6-F9,109.8
F7-C6-F8,107.6
F7-C6-F9,107.8
F8-C6-F9,107.4

NC/C=C\CC=O

bond,length (Å)
N1-C2,1.463
C2-C3,1.496
C3=C4,1.334
C4-C5,1.501
C5-C6,1.511
C6=O7,1.206
N1-H8,1.013
N1-H9,1.011
C2-H10,1.095
C2-H11,1.092
C3-H12,1.083
C4-H13,1.082
C5-H14,1.092
C5-H15,1.095
C6-H16,1.105

angle,value (degrees)
N1-C2-C3,108.9
C2-C3-C4,125.9
C3-C4-C5,125.4
C4-C5-C6,115.6
C5-C6-O7,125.5

CC(=O)O/C=C/C=C\O

bond,length (Å)
C1-C2,1.496
C2=O3,1.200
C2-O4,1.363
O4-C5,1.379
C5=C6,1.335
C6-C7,1.448
C7=C8,1.340
C8-O9,1.359
C1-H10,1.088
C1-H11,1.088
C1-H12,1.083
C5-H13,1.079
C6-H14,1.084
C7-H15,1.081
C8-H16,1.079
O9-H17,0.960

angle,value (degrees)
C1-C2-O3,126.3
C1-C2-O4,110.1
O3-C2-O4,123.6
C2-O4-C5,117.0
O4-C5-C6,119.2
C5-C6-C7,122.4
C6-C7-C8,125.4
C7-C8-O9,127.0